## Reaction enthalpies from bond strengths (computed, isolated molecules, 298.15 K, bond dissociation enthalpies in kcal/mol, from a machine-learned potential, ±0.6 kcal/mol)

C=CC(SC=CP(C)C)C(N)=O + ClCl → C=CC(Cl)SC=CP(C)C + NC(=O)Cl: ΔH -22.1 kcal/mol
  broken: C-C in C=CC(SC=CP(C)C)C(N)=O 68.3, Cl-Cl in ClCl 57.8
  formed: C-Cl in C=CC(Cl)SC=CP(C)C 63.8, C-Cl in NC(=O)Cl 84.4

C=Cc1cccc2ccc(C(=O)O)cc12 + Cl → C=CCl + O=C(O)c1ccc2ccccc2c1: ΔH 10.1 kcal/mol
  broken: C-C in C=Cc1cccc2ccc(C(=O)O)cc12 115.1, Cl-H in Cl 103.0
  formed: C-Cl in C=CCl 94.6, C-H in O=C(O)c1ccc2ccccc2c1 113.4

CCc1ncc(Br)cn1 + O → Oc1ncc(Br)cn1 + CC: ΔH 2.0 kcal/mol
  broken: C-C in CCc1ncc(Br)cn1 102.6, O-H in O 118.6
  formed: C-O in Oc1ncc(Br)cn1 118.2, C-H in CC 101.0